Bonds broken and formed, computed (isolated molecules, 298.15 K, bond dissociation enthalpies in kJ/mol, ±3 kJ/mol)

CSc1cccc(C(=O)c2cccc3[nH]cnc23)c1 + hydrogen chloride, Cl -> CSc1cccc(Cl)c1 + O=Cc1cccc2[nH]cnc12: ΔH 50.2 kJ/mol
  broken: C-C in CSc1cccc(C(=O)c2cccc3[nH]cnc23)c1 410.6, Cl-H in hydrogen chloride, Cl 431.1
  formed: C-Cl in CSc1cccc(Cl)c1 405.0, C-H in O=Cc1cccc2[nH]cnc12 386.5